Computed bonds broken and formed (isolated molecules, 298.15 K, bond dissociation enthalpies in kJ/mol, machine-learned potential, ±1.8 kJ/mol)

N#CC=CC1CC1 + [H][H] → C=CC1CC1 + C#N
Broken: C-C in N#CC=CC1CC1 554.0, H-H in [H][H] 435.4
Formed: C-H in C=CC1CC1 461.5, C-H in C#N 528.3
ΔH = 989.4 - 989.8 = -0.4 kJ/mol